# Calculated geometry (gas phase, Å, at the energy minimum)

## C=C(/C=C\c1ccc(C)cc1)c1ccc(N)cc1, C17H17N

Rotational constants (GHz): 0.538, 0.438, 0.286

35
C=C(/C=C\c1ccc(C)cc1)c1ccc(N)cc1
H 3.240 0.486 1.511
H -2.889 -0.942 -1.774
C -2.316 -1.022 -0.859
C 0.675 1.746 -0.336
C -2.023 0.132 -0.132
H -2.254 3.464 -1.051
H 1.622 2.339 1.492
C 0.686 0.792 -1.356
H -0.682 4.898 0.005
C -2.443 1.445 -0.641
C -1.845 -2.263 -0.445
H 1.568 -0.995 -2.141
C -0.849 -1.243 1.476
H -0.039 0.861 -2.155
H 1.070 4.337 0.219
H -1.112 0.874 1.663
N 3.372 -1.494 -0.257
C -1.087 -2.391 0.717
C 2.521 -0.385 -0.314
H 0.559 -3.733 0.991
H 4.224 -1.330 0.253
H -3.452 1.491 -1.038
C 2.532 0.575 0.697
H -2.062 -3.142 -1.038
H 3.563 -1.908 -1.154
C 1.622 1.624 0.680
H -0.711 -3.907 2.195
C 1.592 -0.257 -1.349
C -1.312 -0.004 1.064
C -0.326 2.839 -0.320
H -0.282 -1.322 2.395
H -0.954 -4.531 0.562
C 0.043 4.096 -0.013
C -1.730 2.587 -0.687
C -0.521 -3.716 1.140

## C=C(/C=C\c1ccc(C)cc1)c1ccccc1, C17H16

Rotational constants (GHz): 0.687, 0.424, 0.317

33
C=C(/C=C\c1ccc(C)cc1)c1ccccc1
C 1.911 1.452 0.768
C -2.436 0.778 1.239
C -1.786 -0.444 1.077
H 2.137 -2.392 0.585
C 2.302 -0.662 1.843
H -3.038 2.576 0.233
H -3.166 0.308 3.204
H 1.839 2.530 0.815
H 3.214 -2.604 -1.539
H -2.360 1.868 3.087
H -3.983 1.672 2.437
C 2.211 0.724 1.915
C 2.092 -1.312 0.633
C -1.214 -0.797 -0.138
H 1.449 1.370 -1.325
H -2.032 1.951 -1.924
C 1.578 -1.288 -1.816
C -0.644 -0.251 -2.521
H -1.219 0.042 -3.393
C -1.956 1.277 -1.080
H 2.279 -2.793 -3.126
H 0.769 -1.055 -3.799
C 0.535 -0.854 -2.760
C -1.266 0.070 -1.230
H -1.728 -1.130 1.912
C 2.402 -2.287 -2.178
H 2.526 -1.238 2.730
H -0.726 -1.756 -0.244
C -3.021 1.176 2.564
C -2.521 1.630 0.137
C 1.785 -0.591 -0.522
C 1.696 0.801 -0.439
H 2.369 1.231 2.856

## C=C(/C=C\c1ccc(Cl)cc1)C(C)(C)C, C14H17Cl

Rotational constants (GHz): 1.267, 0.229, 0.211

32
C=C(/C=C\c1ccc(Cl)cc1)C(C)(C)C
Cl 5.590 0.420 2.023
C 2.975 -0.103 1.589
H -3.462 0.827 -1.565
H -0.780 2.468 0.269
H 3.467 -0.587 -2.206
C 2.042 -0.562 -0.602
C -2.775 1.205 1.080
C -0.367 1.702 -0.370
H -1.736 -1.979 0.254
C 3.324 -0.444 -1.143
H 0.912 -0.515 1.223
H -3.057 -1.494 1.322
C -2.280 0.129 0.120
H 0.557 1.929 -0.883
H -4.305 -0.304 -0.498
H -3.706 0.877 1.543
C -0.354 -0.487 -1.441
C 4.234 0.037 1.017
H -3.099 -0.902 -1.630
C -2.103 -1.179 0.898
H -2.972 2.144 0.561
H -1.025 -0.919 -2.176
C 1.889 -0.402 0.779
H -2.052 1.394 1.873
C -3.346 -0.076 -0.965
H 5.407 -0.034 -0.773
C -0.956 0.512 -0.531
H -1.395 -1.052 1.718
C 0.921 -0.904 -1.494
H 2.853 0.015 2.656
C 4.421 -0.136 -0.346
H 1.178 -1.582 -2.301

## C=C(/C=C\c1ccc(Cl)cc1)CC(C)=O, C13H13ClO

Rotational constants (GHz): 1.065, 0.321, 0.295

28
C=C(/C=C\c1ccc(Cl)cc1)CC(C)=O
H -2.459 1.818 -0.654
H -2.296 -3.611 0.052
H 2.569 -1.129 -1.632
C -1.836 0.994 -0.322
C -0.359 -1.763 0.130
Cl 3.602 2.789 1.459
H -3.422 -0.262 -0.707
H -0.008 -1.246 1.023
C -1.827 -1.553 -0.107
C -0.070 1.230 1.445
H 0.087 2.142 -1.806
H 1.499 1.534 2.891
H 2.323 2.914 -1.072
O 0.087 -1.159 -2.144
H -3.714 -2.482 -0.309
C -2.657 -2.607 -0.120
C 0.529 -1.356 -1.036
C 0.390 2.013 -0.776
H 2.336 -2.120 -0.164
C 1.647 2.444 -0.373
C 1.996 -1.244 -0.717
C -0.482 1.389 0.121
C 2.035 2.259 0.948
H -0.172 -2.826 0.299
C 1.185 1.656 1.865
H 2.152 -0.374 -0.076
C -2.391 -0.228 -0.376
H -0.747 0.778 2.159

## C=C(/C=C/c1ccc(Cl)cc1)CCO, C12H13ClO

Rotational constants (GHz): 1.848, 0.198, 0.187

27
C=C(/C=C/c1ccc(Cl)cc1)CCO
C 0.441 -1.496 -0.535
C 0.226 -0.059 -0.360
H -0.244 0.437 -1.201
C 0.700 2.706 2.023
H 1.815 -4.258 0.912
C 0.320 2.099 0.884
C 0.543 0.665 0.728
H -2.142 1.609 -0.256
C 1.122 -2.290 0.396
C -0.385 2.871 -0.197
H -2.379 3.222 -0.936
C 0.775 -4.236 -0.961
C 0.102 -3.477 -1.906
H 1.171 2.148 2.822
C -1.898 2.668 -0.133
H 0.561 3.768 2.166
H -0.178 3.934 -0.076
H -0.583 -1.519 -2.420
Cl 0.982 -5.935 -1.216
H -0.024 2.574 -1.183
H 1.533 -1.846 1.291
H -0.289 -3.946 -2.796
C 1.289 -3.650 0.191
C -0.057 -2.114 -1.686
H 1.003 0.176 1.580
H -1.957 2.778 1.798
O -2.449 3.169 1.070